Reaction enthalpies from bond strengths, calculated (gas phase, 298.15 K, bond dissociation enthalpies in kJ/mol, ±2 kJ/mol):

CC(C)(CC#N)C(N)=O + [H][H] (hydrogen) -> C (methane) + CC(CC#N)C(N)=O
Broken: C-C in CC(C)(CC#N)C(N)=O 347.2, H-H in [H][H] (hydrogen) 435.4
Formed: C-H in C (methane) 438.0, C-H in CC(CC#N)C(N)=O 389.3
ΔH = 782.6 - 827.3 = -44.7 kJ/mol